**Acidities of CS(=O)(=O)CF (calculated, isolated molecules, 298.15 K, machine-learned potential, ±0.018 eV)**

{"ion_formed": "[CH2-]S(=O)(=O)CF", "atom": "C", "deprotonation_enthalpy_ev": 15.585}
{"ion_formed": "CS(=O)(=O)[CH-]F", "atom": "C", "deprotonation_enthalpy_ev": 15.872}